Computed isomers (isolated molecules, 298.15 K)

**C9H17NO2 (±0.9 kJ/mol)**

isomer	relative enthalpy (kJ/mol)
C=C(CCO)CO/C=C/N(C)C	0
C=C(CCO)CO/C=C\N(C)C	7

**C9H13N (±0.8 kJ/mol)**

isomer	relative enthalpy (kJ/mol)
C#C[C@@]12CCCC[C@@H]1CN2	0
C#C[C@@]12CCCC[C@H]1CN2	34

**C7H8F3NS (±2 kJ/mol)**

isomer	relative enthalpy (kJ/mol)
N[C@@H](Cc1cccs1)C(F)(F)F	0
CC(C)c1csc(C(F)(F)F)n1	2
N#C[C@@]1(C(F)(F)F)CCCSC1	8
CN(C)c1ccc(C(F)(F)F)s1	62
CN(C)c1cscc1C(F)(F)F	67